**Reaction thermochemistry, computed (gas phase, 298.15 K, from a machine-learned potential, ±0.03 eV)**

| reaction | type | ΔH (eV) | Gibbs energy of reaction (eV) | log10 K |
| --- | --- | --- | --- | --- |
| CC(Cl)(Cl)OS(C)(=O)=O + Cl (hydrogen chloride) ⇌ CC(Cl)OS(C)(=O)=O + ClCl (chlorine) | reverse of the chlorination of a saturated carbon | 0.930 | 0.891 | -15.1 |